Conformers (computed, gas phase, atoms numbered as in the SMILES, hydrogens last, ±0.1 kcal/mol)

**CC(C)(C)/N=C\C=C\C(F)F**

| conformer | shape | ΔE (kcal/mol) |
| --- | --- | --- |
| 1 | C1-C2-N5-C6 62°; N5-C6-C7-C8 180°; C7-C8-C9-F10 121° | 0.00 |
| 2 | C1-C2-N5-C6 63°; N5-C6-C7-C8 180°; C7-C8-C9-F10 7° | 0.19 |

**CC(C)(C)/N=C/C=C\C1CCC1**

| conformer | shape | ΔE (kcal/mol) |
| --- | --- | --- |
| 1 | C1-C2-N5-C6 -180°; N5-C6-C7-C8 -178°; C7-C8-C9-C10 -179° | 0.00 |
| 2 | C1-C2-N5-C6 80°; N5-C6-C7-C8 179°; C7-C8-C9-C10 157° | 0.17 |
| 3 | C1-C2-N5-C6 60°; N5-C6-C7-C8 -179°; C7-C8-C9-C10 177° | 1.02 |
| 4 | C1-C2-N5-C6 -66°; N5-C6-C7-C8 178°; C7-C8-C9-C10 -70° | 1.05 |
| 5 | C1-C2-N5-C6 62°; N5-C6-C7-C8 -180°; C7-C8-C9-C10 55° | 1.70 |

**CC(C)(C)/N=C\C=C/C1CCC1**

| conformer | shape | ΔE (kcal/mol) |
| --- | --- | --- |
| 1 | C1-C2-N5-C6 178°; N5-C6-C7-C8 -176°; C7-C8-C9-C10 129° | 0.00 |
| 2 | C1-C2-N5-C6 67°; N5-C6-C7-C8 174°; C7-C8-C9-C10 -50° | 1.05 |
| 3 | C1-C2-N5-C6 62°; N5-C6-C7-C8 -178°; C7-C8-C9-C10 180° | 1.76 |

**CC(C)(C)/N=C/C=C/Cl**

| conformer | shape | ΔE (kcal/mol) |
| --- | --- | --- |
| 1 | C1-C2-N5-C6 62°; N5-C6-C7-C8 179° | 0.00 |
| 2 | C1-C2-N5-C6 61°; N5-C6-C7-C8 0° | 2.26 |